Bond dissociation enthalpy by substituent (computed, isolated molecules, 298.15 K, from a machine-learned potential, ±2 kJ/mol)

substituent	molecule	product	bond dissociation enthalpy (kJ/mol)
H	COC(CS(C)(=O)=O)OC	[CH3] + COC([O])CS(C)(=O)=O	349
allyl	C=CCC(CS(C)(=O)=O)(OC)OC	C=CCC([O])(CS(C)(=O)=O)OC + [CH3]	348
2-furyl	COC(CS(C)(=O)=O)(OC)c1ccco1	[CH3] + COC([O])(CS(C)(=O)=O)c1ccco1	353
methoxymethyl	COCC(CS(C)(=O)=O)(OC)OC	COCC([O])(CS(C)(=O)=O)OC + [CH3]	347
fluoromethyl	COC(CF)(CS(C)(=O)=O)OC	[CH3] + COC([O])(CF)CS(C)(=O)=O	353
hydroxy	COC(O)(CS(C)(=O)=O)OC	[CH3] + COC([O])(O)CS(C)(=O)=O	370

substituent	molecule	product	bond dissociation enthalpy (kJ/mol)
acetamido	CC(=O)NCOC(=O)OCC=O	[CH2]NC(C)=O + [O]C(=O)OCC=O	369
oxiranyl	O=CCOC(=O)OCC1CO1	[O]C(=O)OCC=O + [CH2]C1CO1	366
tert-butyl	CC(C)(C)COC(=O)OCC=O	[CH2]C(C)(C)C + [O]C(=O)OCC=O	389
propynyl	CC#CCOC(=O)OCC=O	[CH2]C#CC + [O]C(=O)OCC=O	320
chloro	O=CCOC(=O)OCCl	[O]C(=O)OCC=O + [CH2]Cl	367
benzyl	O=CCOC(=O)OCCc1ccccc1	[O]C(=O)OCC=O + [CH2]Cc1ccccc1	390
H	COC(=O)OCC=O	[CH3] + [O]C(=O)OCC=O	374

substituent	molecule	product	bond dissociation enthalpy (kJ/mol)
H	C#Cc1ccc2ccoc2c1	C#Cc1[c]cc2ccoc2c1 + [H]	479
tert-butyl	C#Cc1ccc2cc(C(C)(C)C)oc2c1	C#Cc1[c]cc2cc(C(C)(C)C)oc2c1 + [H]	478
amino	C#Cc1ccc2cc(N)oc2c1	C#Cc1[c]cc2cc(N)oc2c1 + [H]	478
chloro	C#Cc1ccc2cc(Cl)oc2c1	C#Cc1[c]cc2cc(Cl)oc2c1 + [H]	479
hydroxymethyl	C#Cc1ccc2cc(CO)oc2c1	C#Cc1[c]cc2cc(CO)oc2c1 + [H]	479
cyano	C#Cc1ccc2cc(C#N)oc2c1	C#Cc1[c]cc2cc(C#N)oc2c1 + [H]	480
methoxy	C#Cc1ccc2cc(OC)oc2c1	C#Cc1[c]cc2cc(OC)oc2c1 + [H]	478
carboxy	C#Cc1ccc2cc(C(=O)O)oc2c1	C#Cc1[c]cc2cc(C(=O)O)oc2c1 + [H]	480
acetyl	C#Cc1ccc2cc(C(C)=O)oc2c1	C#Cc1[c]cc2cc(C(C)=O)oc2c1 + [H]	480
phenyl	C#Cc1ccc2cc(-c3ccccc3)oc2c1	C#Cc1[c]cc2cc(-c3ccccc3)oc2c1 + [H]	479
formyl	C#Cc1ccc2cc(C=O)oc2c1	C#Cc1[c]cc2cc(C=O)oc2c1 + [H]	480
methoxycarbonyl	C#Cc1ccc2cc(C(=O)OC)oc2c1	C#Cc1[c]cc2cc(C(=O)OC)oc2c1 + [H]	479
hydroxy	C#Cc1ccc2cc(O)oc2c1	C#Cc1[c]cc2cc(O)oc2c1 + [H]	478
benzyl	C#Cc1ccc2cc(Cc3ccccc3)oc2c1	C#Cc1[c]cc2cc(Cc3ccccc3)oc2c1 + [H]	478
methylsulfonyl	C#Cc1ccc2cc(S(C)(=O)=O)oc2c1	C#Cc1[c]cc2cc(S(C)(=O)=O)oc2c1 + [H]	480
ethynyl	C#Cc1ccc2cc(C#C)oc2c1	C#Cc1[c]cc2cc(C#C)oc2c1 + [H]	479
cyclopropyl	C#Cc1ccc2cc(C3CC3)oc2c1	C#Cc1[c]cc2cc(C3CC3)oc2c1 + [H]	478
isopropyl	C#Cc1ccc2cc(C(C)C)oc2c1	C#Cc1[c]cc2cc(C(C)C)oc2c1 + [H]	478
bromo	C#Cc1ccc2cc(Br)oc2c1	C#Cc1[c]cc2cc(Br)oc2c1 + [H]	479
vinyl	C#Cc1ccc2cc(C=C)oc2c1	C#Cc1[c]cc2cc(C=C)oc2c1 + [H]	479
acetamido	C#Cc1ccc2cc(NC(C)=O)oc2c1	C#Cc1[c]cc2cc(NC(C)=O)oc2c1 + [H]	478
carbamoyl	C#Cc1ccc2cc(C(N)=O)oc2c1	C#Cc1[c]cc2cc(C(N)=O)oc2c1 + [H]	480
acetoxy	C#Cc1ccc2cc(OC(C)=O)oc2c1	C#Cc1[c]cc2cc(OC(C)=O)oc2c1 + [H]	479
trifluoromethyl	C#Cc1ccc2cc(C(F)(F)F)oc2c1	C#Cc1[c]cc2cc(C(F)(F)F)oc2c1 + [H]	480
dimethylamino	C#Cc1ccc2cc(N(C)C)oc2c1	C#Cc1[c]cc2cc(N(C)C)oc2c1 + [H]	477
methylthio	C#Cc1ccc2cc(SC)oc2c1	C#Cc1[c]cc2cc(SC)oc2c1 + [H]	479
ethyl	C#Cc1ccc2cc(CC)oc2c1	C#Cc1[c]cc2cc(CC)oc2c1 + [H]	479
nitro	C#Cc1ccc2cc([N+](=O)[O-])oc2c1	C#Cc1[c]cc2cc([N+](=O)[O-])oc2c1 + [H]	480
aminomethyl	C#Cc1ccc2cc(CN)oc2c1	C#Cc1[c]cc2cc(CN)oc2c1 + [H]	479
methyl	C#Cc1ccc2cc(C)oc2c1	C#Cc1[c]cc2cc(C)oc2c1 + [H]	479
fluoro	C#Cc1ccc2cc(F)oc2c1	C#Cc1[c]cc2cc(F)oc2c1 + [H]	479